**Proton affinities of C1NC2OCC2S1, calculated (isolated molecules, 298.15 K, ±1.8 kJ/mol)**

ion formed	atom	proton affinity (kJ/mol)
C1[NH2+]C2OCC2S1	N	888.9
C1NC2OCC2[SH+]1	S	827.7